Bonds broken and formed, calculated (gas phase, 298.15 K, bond dissociation enthalpies in kcal/mol, machine-learned potential, ±0.5 kcal/mol)

COc1nc(C(C)=O)co1 + chlorine, ClCl → COc1nc(Cl)co1 + acetyl chloride, CC(=O)Cl; broken C-C in COc1nc(C(C)=O)co1 105.3, Cl-Cl in chlorine, ClCl 57.8; formed C-Cl in COc1nc(Cl)co1 100.5, C-Cl in acetyl chloride, CC(=O)Cl 84.2; ΔH 163.1 - 184.7 = -21.6 kcal/mol